Relaxed molecules, calculated positions (bohr). Atoms in no particular order

{"atoms": ["H", "C", "C", "H", "O", "N", "H", "C", "C", "H", "H", "H", "H", "O", "C", "C", "H", "C", "H", "C", "C", "H", "H", "C", "H", "F", "C"],
 "positions": [[-1.869, 1.812, -2.051], [-4.398, 0.297, 0.738], [4.617, -0.296, -2.361], [2.943, -3.71, -3.717], [7.937, 1.551, -4.491], [6.425, -0.194, -4.463], [-6.947, -2.31, -0.874], [4.688, 1.587, -0.539], [1.214, -2.37, -0.266], [-0.132, -3.904, -0.148], [2.98, 2.917, 2.882], [-4.252, 1.042, 4.733], [-6.357, -2.67, 2.55], [6.307, -1.861, -6.058], [2.914, -2.281, -2.263], [-5.979, -1.668, 0.805], [-4.864, 0.927, -3.246], [-3.014, 1.132, 3.089], [-4.517, 3.708, -1.421], [-0.724, -0.523, 3.647], [1.218, -0.489, 1.577], [-1.336, -2.459, 3.999], [6.06, 3.085, -0.688], [-3.888, 1.754, -1.637], [-2.36, 3.079, 2.895], [0.374, 0.357, 5.869], [2.962, 1.479, 1.434]]}

Bonds of each atom but hydrogen, with their lengths:
C2: C16 2.523, C18 2.853, C24 2.833
C3: N6 2.774, C8 2.621, C15 2.617
O5: N6 2.309
N6: C3 2.774, O5 2.309, O14 2.310
C8: C3 2.621, H23 2.037, C27 2.624
C9: H10 2.044, C15 2.624, C21 2.633
O14: N6 2.310
C15: C3 2.617, H4 2.039, C9 2.624
C16: C2 2.523, H7 2.042, H13 2.047
C18: C2 2.853, H12 2.060, C20 2.880, H25 2.063
C20: C18 2.880, C21 2.839, H22 2.061, F26 2.630
C21: C9 2.633, C20 2.839, C27 2.633
C24: H1 2.062, C2 2.833, H17 2.056, H19 2.064
F26: C20 2.630
C27: C8 2.624, H11 2.041, C21 2.633

Double bonds: C2=C16, N6=O14
Aromatic bonds: C3:C8, C3:C15, C8:C27, C9:C15, C9:C21, C21:C27

SMILES: C=C(C)C[C@H](F)c1ccc([N+](=O)[O-])cc1

Atoms in the order of the SMILES: C16, C2, C24, C18, C20, F26, C21, C9, C15, C3, N6, O14, O5, C8, C27


{"atoms": ["C", "F", "C", "C", "H", "O", "H", "H", "C", "C", "C", "H", "H", "H", "C", "C", "O", "H", "H", "H", "H", "C", "H", "H", "H", "C", "C", "C", "H", "C", "H"],
 "positions": [[-1.495, 1.881, -2.089], [9.729, 3.455, 1.529], [3.317, 4.552, -0.504], [-6.093, -5.138, 1.018], [-6.219, -7.018, 1.843], [-3.073, 3.515, -1.512], [-7.685, -4.022, 1.691], [5.752, 6.151, 2.358], [-1.565, -0.635, -1.052], [5.551, 4.789, 0.852], [5.151, 1.248, -3.012], [-6.242, -5.313, -1.028], [-1.578, -2.865, 5.206], [-4.839, 1.89, 0.465], [-3.6, -3.892, 1.78], [-3.369, -3.713, 4.654], [-5.184, 0.277, 1.361], [-2.033, -5.011, 1.044], [0.808, 1.074, -5.31], [-4.895, -2.566, 5.42], [-0.138, -1.991, -1.583], [7.408, 1.46, -1.68], [-3.486, -5.592, 5.483], [0.141, 4.318, -4.799], [1.724, 5.747, -0.042], [7.56, 3.232, 0.229], [0.633, 2.545, -3.878], [-3.4, -1.318, 0.62], [5.004, -0.129, -4.515], [3.091, 2.785, -2.45], [9.023, 0.285, -2.105]]}

Bonds of each atom but hydrogen, with their lengths:
C1: O6 2.344, C9 2.722, C27 2.858
F2: C26 2.539
C3: C10 2.624, H25 2.044, C30 2.638
C4: H5 2.057, H7 2.057, H12 2.059, C15 2.889
O6: C1 2.344
C9: C1 2.722, H21 2.039, C28 2.575
C10: C3 2.624, H8 2.040, C26 2.617
C11: C22 2.629, H29 2.044, C30 2.631
C15: C4 2.889, C16 2.889, H18 2.061, C28 2.830
C16: H13 2.057, C15 2.889, H20 2.057, H23 2.057
O17: H14 1.877, C28 2.505
C22: C11 2.629, C26 2.609, H31 2.042
C26: F2 2.539, C10 2.617, C22 2.609
C27: C1 2.858, H19 2.060, H24 2.058, C30 2.853
C28: C9 2.575, C15 2.830, O17 2.505
C30: C3 2.638, C11 2.631, C27 2.853

Double bonds: C1=O6, C9=C28
Aromatic bonds: C3:C10, C3:C30, C10:C26, C11:C22, C11:C30, C22:C26

SMILES: CC(C)/C(O)=C/C(=O)Cc1ccc(F)cc1

Atoms in the order of the SMILES: C16, C15, C4, C28, O17, C9, C1, O6, C27, C30, C3, C10, C26, F2, C22, C11


{"atoms": ["C", "N", "C", "H", "Br", "O", "H", "H", "O", "C", "H", "S", "H", "H", "C"],
 "positions": [[-0.953, 2.189, 0.512], [0.41, -3.258, -1.925], [-3.421, 2.436, 1.869], [0.216, -4.446, -3.392], [-5.484, -0.533, 1.162], [4.505, -2.477, -2.929], [-3.159, 2.47, 3.904], [3.803, 1.472, -0.138], [0.456, 0.421, 1.639], [2.843, -0.211, 0.537], [3.918, -1.092, 2.047], [-0.198, 3.846, -1.955], [-1.11, -2.8, -0.887], [-4.471, 4.053, 1.195], [2.65, -2.075, -1.642]]}

Bonds of each atom but hydrogen, with their lengths:
C1: C3 2.827, O9 2.526, S12 3.066
N2: H4 1.898, H13 1.897, C15 2.549
C3: C1 2.827, Br5 3.684, H7 2.052, H14 2.042
Br5: C3 3.684
O6: C15 2.293
O9: C1 2.526, C10 2.704
C10: H8 2.052, O9 2.704, H11 2.052, C15 2.874
S12: C1 3.066
C15: N2 2.549, O6 2.293, C10 2.874

Double bonds: C1=S12, O6=C15

SMILES: NC(=O)COC(=S)CBr

Atoms in the order of the SMILES: N2, C15, O6, C10, O9, C1, S12, C3, Br5


{"atoms": ["H", "C", "C", "C", "H", "C", "H", "H", "H", "H", "C", "C", "C", "C", "C", "H", "C", "H", "C", "H", "H", "H", "N", "H", "C", "H"],
 "positions": [[-0.08, -5.985, -0.428], [1.761, -2.462, 1.14], [-4.323, 4.71, -0.969], [0.417, -4.05, -0.906], [-1.077, 7.134, -0.739], [5.988, -0.677, -0.487], [-7.234, 1.887, -0.863], [-0.895, -1.956, 4.132], [-1.243, -3.071, -1.633], [4.145, -5.08, -2.399], [3.358, -1.272, -1.012], [-3.834, 0.598, 0.926], [-1.351, 1.163, 1.611], [-5.312, 2.355, -0.354], [-0.387, 3.539, 0.996], [1.616, 0.212, 4.164], [0.278, -0.758, 2.927], [-5.469, 6.078, -1.96], [2.721, -3.617, -2.641], [2.413, 0.399, -1.761], [2.991, -3.695, 2.247], [2.392, -3.292, -4.642], [8.082, -0.247, -0.024], [1.527, 4.016, 1.543], [-1.856, 5.3, -0.284], [-4.621, -1.227, 1.416]]}

Bonds of each atom but hydrogen, with their lengths:
C2: C4 2.918, C11 2.932, C17 2.880, H21 2.064
C3: C14 2.627, H18 2.041, C25 2.627
C4: H1 2.054, C2 2.918, H9 2.060, C19 2.917
C6: C11 2.747, N23 2.187
C11: C2 2.932, C6 2.747, C19 2.925, H20 2.061
C12: C13 2.637, C14 2.629, H26 2.047
C13: C12 2.637, C15 2.637, C17 2.842
C14: C3 2.627, H7 2.043, C12 2.629
C15: C13 2.637, H24 2.047, C25 2.626
C17: C2 2.880, H8 2.065, C13 2.842, H16 2.064
C19: C4 2.917, H10 2.056, C11 2.925, H22 2.054
N23: C6 2.187
C25: C3 2.627, H5 2.044, C15 2.626

Triple bond: C6#N23
Aromatic bonds: C3:C14, C3:C25, C12:C13, C12:C14, C13:C15, C15:C25

SMILES: N#C[C@H]1CC[C@@H]1Cc1ccccc1

Atoms in the order of the SMILES: N23, C6, C11, C19, C4, C2, C17, C13, C15, C25, C3, C14, C12